**Geometry (computed, gas phase, Å, at the energy minimum)**

**CC(C)(C)/C=C\c1ccc([N+](=O)[O-])cc1, C12H15NO2**

30
CC(C)(C)/C=C\c1ccc([N+](=O)[O-])cc1
O 3.095 3.650 -2.629
C -1.290 0.576 1.063
H -1.702 -2.677 -0.094
N 3.324 2.870 -1.717
H -0.983 -2.545 2.530
H -3.627 -0.742 0.559
H -3.298 -2.184 1.525
H 1.897 -0.911 0.470
H 1.180 2.342 -3.185
C -1.555 -0.923 1.195
H -1.741 0.974 0.154
H -1.732 1.093 1.916
H 0.264 -1.311 2.322
C -0.292 -1.498 -1.004
C -3.059 -1.126 1.407
H -1.154 -0.976 3.323
C 1.735 -0.196 -0.324
H -0.228 0.810 1.047
C 2.622 0.857 -0.495
C 0.445 0.560 -2.210
H -0.400 0.442 -2.873
C -0.809 -1.475 2.416
C -1.165 -1.735 -0.018
C 0.631 -0.351 -1.166
H -0.231 -2.240 -1.793
C 2.392 1.752 -1.527
O 4.273 2.952 -0.951
H -3.388 -0.602 2.304
H 3.477 0.990 0.148
C 1.318 1.622 -2.393

Rotational constants (GHz): 1.481, 0.274, 0.263

**CC(C)(C)/C=C/c1ccccc1, C12H16**

28
CC(C)(C)/C=C/c1ccccc1
H 0.376 1.360 -0.739
H 1.221 2.839 0.874
H -1.015 -2.274 -3.295
C 1.960 2.306 2.815
H 0.139 0.564 -2.914
H -1.425 0.175 -3.631
C -0.507 -2.046 -2.357
H -2.743 -1.835 -0.789
H 2.607 1.484 4.691
C 0.277 0.537 -0.040
H 1.862 -0.810 4.129
C 0.921 0.754 1.263
C 1.716 -0.006 3.422
H -0.536 -1.361 0.305
C 2.138 1.283 3.738
C -0.417 -0.546 -0.405
C 1.117 -0.269 2.198
H -3.107 -1.221 -2.405
H -1.336 1.310 -2.284
H -0.628 -2.900 -1.690
H 0.557 -1.921 -2.562
C -2.588 -0.998 -1.472
C -0.914 0.391 -2.692
H 2.286 3.310 3.046
H -3.039 -0.110 -1.028
C 1.360 2.039 1.589
H 0.813 -1.279 1.964
C -1.094 -0.777 -1.730

Rotational constants (GHz): 2.460, 0.402, 0.374

**CC(C)/C=C\C(C)C, C8H16**

24
CC(C)/C=C\C(C)C
H 2.504 1.319 -0.401
C 1.342 -0.366 2.395
H -2.280 1.445 -2.304
H 3.351 0.097 0.548
H -2.918 -1.347 -1.099
H 1.632 0.394 3.121
C 2.571 0.859 0.584
H 2.879 1.621 1.301
H 2.096 -1.155 2.416
H -0.371 -1.711 -1.428
C -2.688 -0.518 -0.427
H -1.670 -0.075 -2.960
C -0.253 -0.861 -0.761
H -3.511 0.196 -0.482
H 0.394 -0.800 2.710
C 0.841 -0.822 0.005
H 0.481 1.019 1.011
H -1.168 0.957 -0.134
C -1.369 0.140 -0.828
C -1.469 0.719 -2.238
C 1.238 0.234 0.994
H 1.547 -1.645 -0.085
H -2.640 -0.912 0.587
H -0.541 1.210 -2.528

Rotational constants (GHz): 3.387, 1.009, 0.892

**CC(C)/C=C/C1CC1, C8H14**

22
CC(C)/C=C/C1CC1
C -1.039 0.491 0.105
H -3.483 0.050 -2.312
H 2.059 -1.063 2.014
H 0.989 -0.008 2.938
C 2.489 0.664 -0.111
C -2.466 -0.071 -1.972
C -2.216 -0.184 -0.488
H -1.719 0.452 -2.551
H -3.110 -0.156 0.123
H 2.656 0.485 2.612
H -1.068 -1.743 -1.571
C -2.067 -1.389 -1.367
H 1.046 1.674 1.111
C 1.785 -0.022 2.195
H -1.178 1.536 0.373
H 0.301 -1.116 0.071
C 1.340 0.643 0.895
H -2.817 -2.161 -1.296
H 2.196 1.162 -1.034
C 0.152 -0.068 0.321
H 2.793 -0.355 -0.359
H 3.356 1.180 0.301

Rotational constants (GHz): 4.662, 0.896, 0.849

**CC(C)/C=C\Cl, C5H9Cl**

15
CC(C)/C=C\Cl
C 0.553 -0.665 -1.405
C -0.460 -1.365 0.786
H 0.099 -2.300 0.751
C -0.144 2.165 0.644
H -0.623 -1.099 1.829
H 1.250 -0.094 0.541
C -0.495 1.009 0.090
H -1.433 -1.538 0.324
Cl 1.364 2.428 1.454
H 1.110 -1.601 -1.447
H 1.123 0.099 -1.931
C 0.293 -0.261 0.045
H -1.472 0.991 -0.384
H -0.389 -0.811 -1.936
H -0.774 3.040 0.638

Rotational constants (GHz): 5.188, 1.418, 1.378

**CC(C)/C=C\Oc1ccccc1, C11H14O**

26
CC(C)/C=C\Oc1ccccc1
C -1.608 -0.644 1.680
H -0.944 -1.702 -0.676
H 1.243 -2.079 -1.611
C -0.207 -0.912 -0.735
O -0.641 0.324 -0.324
C -1.526 0.361 0.723
H 2.669 -0.584 -3.356
H 1.716 0.860 -0.840
H -2.588 -1.294 3.468
C 3.360 -0.508 -0.672
C -3.227 1.614 1.861
C 2.333 0.302 -2.814
H -0.956 -1.503 1.627
C -2.329 1.494 0.811
H 3.197 -0.718 0.384
H -2.236 2.260 0.056
H 1.429 0.670 -3.297
H -3.851 2.494 1.928
C 2.074 -0.037 -1.347
H -4.038 0.703 3.632
H 3.107 1.064 -2.903
C -3.334 0.608 2.819
C 1.013 -1.089 -1.236
C -2.523 -0.514 2.723
H 3.727 -1.420 -1.146
H 4.139 0.250 -0.755

Rotational constants (GHz): 2.578, 0.394, 0.372